# Enthalpies of homolysis (calculated, gas phase, 298.15 K, some bonds left out, ±2 kJ/mol)

## CCN1CCN(C(C)C)CC1

| bond | radicals formed | enthalpy of homolysis (kJ/mol) |
| --- | --- | --- |
| C-H | [CH2]C(C)N1CCN(CC)CC1 + hydrogen atom, [H] | 424 |
| C-H | [CH2]CN1CCN(C(C)C)CC1 + hydrogen atom, [H] | 423 |
| C-H | CCN1[CH]CN(C(C)C)CC1 + hydrogen atom, [H] | 390 |
| C-H | C[CH]N1CCN(C(C)C)CC1 + hydrogen atom, [H] | 386 |
| C-H | CCN1C[CH]N(C(C)C)CC1 + hydrogen atom, [H] | 385 |
| C-H | CCN1CCN([C](C)C)CC1 + hydrogen atom, [H] | 385 |
| C-C | methyl radical, [CH3] + [CH2]N1CCN(C(C)C)CC1 | 341 |
| C-C | C[CH]N1CCN(CC)CC1 + methyl radical, [CH3] | 339 |
| C-N | ethyl radical, [CH2]C + CC(C)N1CC[N]CC1 | 337 |
| C-N | CCN1CC[N]CC1 + isopropyl radical, C[CH]C | 330 |

## OB(O)C1CCC(O)C1

| bond | radicals formed | enthalpy of homolysis (kJ/mol) |
| --- | --- | --- |
| B-O | hydroxyl radical, [OH] + O[B]C1CCC(O)C1 | 650 |
| O-H | [O]B(O)C1CCC(O)C1 + hydrogen atom, [H] | 493 |
| O-H | [O]C1CCC(B(O)O)C1 + hydrogen atom, [H] | 454 |
| C-H | OB(O)C1C[CH]C(O)C1 + hydrogen atom, [H] | 439 |
| C-B | O[B]O + OC1C[CH]CC1 | 427 |
| C-H | OB(O)C1[CH]C(O)CC1 + hydrogen atom, [H] | 421 |
| C-H | OB(O)C1CC[C](O)C1 + hydrogen atom, [H] | 411 |
| C-O | OB(O)C1C[CH]CC1 + hydroxyl radical, [OH] | 407 |
| C-H | OB(O)C1[CH]CC(O)C1 + hydrogen atom, [H] | 402 |
| C-H | OB(O)[C]1CCC(O)C1 + hydrogen atom, [H] | 390 |

## C[Si](C)(C)C1CN1F

| bond | radicals formed | enthalpy of homolysis (kJ/mol) |
| --- | --- | --- |
| C-H | C[Si](C)(C)C1[CH]N1F + hydrogen atom, [H] | 435 |
| C-H | [CH2][Si](C)(C)C1CN1F + hydrogen atom, [H] | 424 |
| C-H | C[Si](C)(C)[C]1CN1F + hydrogen atom, [H] | 408 |
| C-Si | C[Si](C)C + FN1[CH]C1 | 407 |
| C-Si | methyl radical, [CH3] + C[Si](C)C1CN1F | 389 |
| F-N | C[Si](C)(C)C1C[N]1 + fluorine atom, [F] | 282 |

## CSC(=C=O)Cc1ccc(C)cc1

| bond | radicals formed | enthalpy of homolysis (kJ/mol) |
| --- | --- | --- |
| C-H | CSC(=C=O)Cc1[c]cc(C)cc1 + hydrogen atom, [H] | 471 |
| C-H | CSC(=C=O)Cc1c[c]c(C)cc1 + hydrogen atom, [H] | 470 |
| C-C | CSC(=C=O)Cc1cc[c]cc1 + methyl radical, [CH3] | 433 |
| C-H | [CH2]SC(=C=O)Cc1ccc(C)cc1 + hydrogen atom, [H] | 400 |
| C-C | [CH2]C(=C=O)SC + Cc1cc[c]cc1 | 393 |
| C-H | [CH2]c1ccc(CC(=C=O)SC)cc1 + hydrogen atom, [H] | 374 |
| C-H | CSC(=C=O)[CH]c1ccc(C)cc1 + hydrogen atom, [H] | 344 |
| C-S | C[S] + Cc1ccc(C[C]=C=O)cc1 | 322 |
| C-C | CS[C]=C=O + [CH2]c1ccc(C)cc1 | 276 |
| C-S | methyl radical, [CH3] + Cc1ccc(CC([S])=C=O)cc1 | 253 |

## O=[N+]([O-])CO[N+](=O)[O-]

| bond | radicals formed | enthalpy of homolysis (kJ/mol) |
| --- | --- | --- |
| C-O | [CH2][N+](=O)[O-] + [O][N+](=O)[O-] | 329 |
| C-N | O=[N+][O-] + [CH2]O[N+](=O)[O-] | 239 |
| N-O | [O]C[N+](=O)[O-] + O=[N+][O-] | 159 |

## CC(=O)NC1CCc2ccncc2C1OC(F)(F)F

| bond | radicals formed | enthalpy of homolysis (kJ/mol) |
| --- | --- | --- |
| C-F | CC(=O)NC1CCc2ccncc2C1O[C](F)F + fluorine atom, [F] | 536 |
| C-H | CC(=O)NC1CCc2[c]cncc2C1OC(F)(F)F + hydrogen atom, [H] | 473 |
| N-H | CC(=O)[N]C1CCc2ccncc2C1OC(F)(F)F + hydrogen atom, [H] | 457 |
| C-H | CC(=O)NC1CCc2c[c]ncc2C1OC(F)(F)F + hydrogen atom, [H] | 451 |
| C-H | CC(=O)NC1CCc2ccn[c]c2C1OC(F)(F)F + hydrogen atom, [H] | 450 |
| C-O | CC(=O)NC1CCc2ccncc2C1[O] + F[C](F)F | 437 |
| C-H | CC(=O)NC1[CH]Cc2ccncc2C1OC(F)(F)F + hydrogen atom, [H] | 414 |
| C-H | [CH2]C(=O)NC1CCc2ccncc2C1OC(F)(F)F + hydrogen atom, [H] | 413 |
| C-N | acetyl radical, C[C]=O + [NH]C1CCc2ccncc2C1OC(F)(F)F | 411 |
| C-N | CC([NH])=O + FC(F)(F)OC1[CH]CCc2ccncc21 | 406 |
| C-H | CC(=O)N[C]1CCc2ccncc2C1OC(F)(F)F + hydrogen atom, [H] | 394 |
| C-C | methyl radical, [CH3] + O=[C]NC1CCc2ccncc2C1OC(F)(F)F | 377 |
| C-H | CC(=O)NC1CCc2ccncc2[C]1OC(F)(F)F + hydrogen atom, [H] | 374 |
| C-H | CC(=O)NC1C[CH]c2ccncc2C1OC(F)(F)F + hydrogen atom, [H] | 362 |
| C-O | CC(=O)NC1[CH]c2cnccc2CC1 + [O]C(F)(F)F | 361 |

## C#Cc1cc2cccc(CO)c2[nH]1

| bond | radicals formed | enthalpy of homolysis (kJ/mol) |
| --- | --- | --- |
| C-C | [C]#C + OCc1cccc2c[c][nH]c12 | 614 |
| C-H | [C]#Cc1cc2cccc(CO)c2[nH]1 + hydrogen atom, [H] | 517 |
| C-H | C#Cc1[c]c2cccc(CO)c2[nH]1 + hydrogen atom, [H] | 504 |
| C-H | C#Cc1cc2[c]ccc(CO)c2[nH]1 + hydrogen atom, [H] | 474 |
| C-H | C#Cc1cc2c[c]cc(CO)c2[nH]1 + hydrogen atom, [H] | 473 |
| C-H | C#Cc1cc2cc[c]c(CO)c2[nH]1 + hydrogen atom, [H] | 473 |
| O-H | C#Cc1cc2cccc(C[O])c2[nH]1 + hydrogen atom, [H] | 441 |
| C-C | C#Cc1cc2ccc[c]c2[nH]1 + [CH2]O | 431 |
| N-H | C#CC1=Cc2cccc(CO)c2[N]1 + hydrogen atom, [H] | 398 |
| C-H | C#Cc1cc2cccc([CH]O)c2[nH]1 + hydrogen atom, [H] | 348 |
| C-O | C#Cc1cc2cccc([CH2])c2[nH]1 + hydroxyl radical, [OH] | 346 |